Vibrations, calculated (isolated molecules, harmonic)

O=C(Cc1ccccc1)OC(=O)Cc1cccs1, C14H12O3S

Frequencies (harmonic, cm-1): 22, 38, 51, 59, 66, 77, 83, 131, 178, 224, 249, 281, 318, 381, 409, 419, 472, 480, 507, 522, 575, 590, 627, 644, 658, 705, 708, 726, 750, 773, 778, 794, 854, 857, 859, 871, 917, 922, 939, 966, 984, 988, 1006, 1019, 1051, 1062, 1095, 1100, 1118, 1147, 1174, 1182, 1201, 1223, 1236, 1275, 1297, 1326, 1331, 1338, 1366, 1398, 1462, 1481, 1482, 1490, 1533, 1582, 1634, 1652, 1812, 1848, 3076, 3084, 3140, 3143, 3174, 3180, 3188, 3197, 3207, 3212, 3227, 3254
Zero-point energy: 600.8 kJ/mol
Entropy at 298.15 K (vibrations below 60 cm^-1 counted as 60): 539.9 J/(mol K)
Rotational constants (GHz): 0.548, 0.385, 0.286

Cc1cc2cccc(C=O)c2[nH]1, C10H9NO

Frequencies (harmonic, cm-1): 113, 130, 138, 162, 206, 279, 302, 309, 411, 460, 498, 555, 566, 593, 598, 663, 673, 758, 775, 777, 813, 891, 919, 978, 990, 1017, 1020, 1067, 1068, 1078, 1168, 1196, 1223, 1262, 1323, 1361, 1378, 1412, 1425, 1435, 1490, 1492, 1508, 1529, 1607, 1641, 1658, 1720, 2953, 3040, 3102, 3143, 3176, 3186, 3206, 3251, 3640
Zero-point energy: 438.6 kJ/mol
Entropy at 298.15 K (vibrations below 60 cm^-1 counted as 60): 404.3 J/(mol K)
Rotational constants (GHz): 1.379, 0.931, 0.558

CC(=O)C/C(O)=C/C(=O)CN(C)C, C9H15NO3

Frequencies (harmonic, cm-1): 15, 37, 41, 73, 92, 111, 136, 167, 210, 245, 258, 272, 318, 348, 384, 395, 406, 473, 503, 526, 559, 602, 686, 734, 810, 836, 887, 902, 944, 951, 968, 1002, 1035, 1057, 1071, 1079, 1123, 1156, 1162, 1184, 1208, 1253, 1270, 1301, 1308, 1315, 1382, 1398, 1409, 1445, 1462, 1468, 1470, 1479, 1482, 1485, 1493, 1505, 1508, 1518, 1649, 1691, 1779, 2949, 2953, 2966, 3047, 3056, 3066, 3080, 3081, 3122, 3126, 3129, 3131, 3152, 3170, 3243
Zero-point energy: 617.9 kJ/mol
Entropy at 298.15 K (vibrations below 60 cm^-1 counted as 60): 507.1 J/(mol K)
Rotational constants (GHz): 1.462, 0.359, 0.321